Enthalpies of isomers, computed (isolated molecules, 298.15 K)

C13H11F3O2 (±1.2 kJ/mol)

isomer	ΔH relative to the lowest isomer listed (kJ/mol)
C=C[C@H]1C(=O)OC[C@@H]1c1ccc(C(F)(F)F)cc1	0
C=C[C@H]1C(=O)OC[C@H]1c1ccc(C(F)(F)F)cc1	4

C12H14N2O (±1 kJ/mol)

isomer	ΔH relative to the lowest isomer listed (kJ/mol)
O=C[C@H]1CCC[C@@H]1/C=C/c1cccnn1	0
O=C[C@H]1CCC[C@@H]1/C=C\c1cccnn1	4
O=C[C@H]1CCC[C@H]1/C=C/c1cccnn1	5
O=C[C@H]1CCC[C@H]1/C=C\c1cccnn1	8

C13H26N6O3S2 (±1.4 kJ/mol)

isomer	ΔH relative to the lowest isomer listed (kJ/mol)
CCO[C@H]1[C@H](NO)CC[C@@H]2CCS[C@]3(N/C=N/O)S[C@@H](NN)N[C@]213	0
CCO[C@H]1[C@@H](NO)CC[C@H]2CCS[C@@]3(N/C=N/O)S[C@H](NN)N[C@@]213	9
CCO[C@H]1[C@H](NO)CC[C@@H]2CCS[C@@]3(N/C=N/O)S[C@@H](NN)N[C@]213	25
CCO[C@H]1[C@H](NO)CC[C@H]2CCS[C@@]3(N/C=N/O)S[C@H](NN)N[C@]213	28

C15H22N2O (±1.2 kJ/mol)

isomer	ΔH relative to the lowest isomer listed (kJ/mol)
O[C@H](C1CCCC1)[C@@H]1CCCc2ncncc2C1	0
O[C@H](C1CCCC1)[C@H]1CCCc2ncncc2C1	7

C6H8O2 (±1.5 kJ/mol)

isomer	ΔH relative to the lowest isomer listed (kJ/mol)
C=CCC(=O)C(C)=O	0
C=CCCC(=O)C=O	31
CC#CC(=O)COC	151
C#CC[C@H]1COCO1	153

C14H13F3N4O2 (±4 kJ/mol)

isomer	ΔH relative to the lowest isomer listed (kJ/mol)
CNc1cc(NC(=O)c2cc(F)cc(NO)c2)cc(C(F)F)n1	0
OCC/C(=N/c1ccccc1OC(F)(F)F)n1nc2c(n1)CC2	192

C6H15BOSi (±1.7 kJ/mol)

isomer	ΔH relative to the lowest isomer listed (kJ/mol)
CC(=O)BC[Si](C)(C)C	0
CC(=O)CB[Si](C)(C)C	62

C5H7N3S (±1.7 kJ/mol)

isomer	ΔH relative to the lowest isomer listed (kJ/mol)
NCc1ccnc(S)n1	0
c1nsc2c1CNCN2	48
C1Cc2nn[nH]c2CS1	73
CN[C@H]1Cc2snnc21	255